Reaction energies (calculated, isolated molecules, 298.15 K, machine-learned potential, ±0.04 eV)

reaction	type	heat of reaction (eV)	Gibbs energy of reaction (eV)
C[Si](C)(C)C(O)C(O)Cc1ccc(N)cc1 → C[Si](C)(C)C(=O)C(O)Cc1ccc(N)cc1 + [H][H]	loss of hydrogen from the alcohol	0.746	0.386
C[Si](C)(C)C(O)C(O)Cc1ccc(N)cc1 + ClCl → C[Si](C)(C)C(O)C(O)(Cl)Cc1ccc(N)cc1 + Cl	chlorination of a saturated carbon	-1.520	-1.442
C[Si](C)(C)C(O)C(O)Cc1ccc(N)cc1 + O[N+](=O)[O-] → C[Si](C)(C)C(O)C(O)Cc1ccc(N)cc1[N+](=O)[O-] + O	nitration of the aromatic ring with nitric acid	-1.270	-1.180
C[Si](C)(C)C(O)C(O)Cc1ccc(N)cc1 + C → CC(O)[Si](C)(C)C + Nc1ccc(CCO)cc1	exchange of groups with methane	0.373	0.218
C[Si](C)(C)C(O)C(O)Cc1ccc(N)cc1 + O[N+](=O)[O-] → C[Si](C)(C)C(O)C(O)Cc1ccc(N)c([N+](=O)[O-])c1 + O	nitration of the aromatic ring with nitric acid	-1.389	-1.304
C[Si](C)(C)C(O)C(O)Cc1ccc(N)cc1 → C[Si](C)(C)C=C(O)Cc1ccc(N)cc1 + O	loss of water	0.020	-0.475
C[Si](C)(C)C(O)C(O)Cc1ccc(N)cc1 + ClCl → C[Si](C)(CCl)C(O)C(O)Cc1ccc(N)cc1 + Cl	chlorination of a saturated carbon	-1.143	-1.106
C[Si](C)(C)C(O)C(O)Cc1ccc(N)cc1 → C[Si](C)(C)C(O)C=Cc1ccc(N)cc1 + O	loss of water	0.379	-0.131
C[Si](C)(C)CC(O)C(O)c1cccs1 + C → CC(O)c1cccs1 + C[Si](C)(C)CCO	exchange of groups with methane	0.455	0.283
C[Si](C)(C)CC(O)C(O)c1cccs1 + ClCl → C[Si](C)(C)CC(O)C(O)(Cl)c1cccs1 + Cl	chlorination of a saturated carbon	-1.369	-1.320
C[Si](C)(C)CC(O)C(O)c1cccs1 + ClCl → C[Si](C)(C)CC(O)C(O)c1cc(Cl)cs1 + Cl	chlorination of the aromatic ring	-1.129	-1.088
C[Si](C)(C)CC(O)C(O)c1cccs1 → C[Si](C)(C)CC(=O)C(O)c1cccs1 + [H][H]	loss of hydrogen from the alcohol	0.532	0.178
C[Si](C)(C)CC(O)C(O)c1cccs1 + O[N+](=O)[O-] → C[Si](C)(C)CC(O)C(O)c1sccc1[N+](=O)[O-] + O	nitration of the aromatic ring with nitric acid	-1.237	-1.121
C[Si](C)(C)CC(O)C(O)c1cccs1 → C[Si](C)(C)CC(O)C(=O)c1cccs1 + [H][H]	loss of hydrogen from the alcohol	0.556	0.183
C[Si](C)(C)CC(O)C(O)c1cccs1 + O[N+](=O)[O-] → C[Si](C)(C)CC(O)C(O)c1cc([N+](=O)[O-])cs1 + O	nitration of the aromatic ring with nitric acid	-1.212	-1.141
C[Si](C)(C)CC(O)C(O)c1cccs1 → C[Si](C)(C)CC=C(O)c1cccs1 + O	loss of water	0.250	-0.253
Cc1ccc(C(O)C(C)O)cc1 → CC(O)=Cc1ccc(C)cc1 + O	loss of water	0.196	-0.294
Cc1ccc(C(O)C(C)O)cc1 + O[N+](=O)[O-] → Cc1ccc(C(O)C(C)O)cc1[N+](=O)[O-] + O	nitration of the aromatic ring with nitric acid	-1.234	-1.128
Cc1ccc(C(O)C(C)O)cc1 + ClCl → Cc1ccc(C(O)C(C)O)c(Cl)c1 + Cl	chlorination of the aromatic ring	-1.244	-1.202
Cc1ccc(C(O)C(C)O)cc1 + ClCl → Cc1ccc(C(O)C(O)CCl)cc1 + Cl	chlorination of a saturated carbon	-1.236	-1.188
Cc1ccc(C(O)C(C)O)cc1 + O[N+](=O)[O-] → Cc1ccc(C(O)C(C)O)c([N+](=O)[O-])c1 + O	nitration of the aromatic ring with nitric acid	-1.177	-1.079
Cc1ccc(C(O)C(C)O)cc1 → CC=C(O)c1ccc(C)cc1 + O	loss of water	0.329	-0.189
Cc1ccc(C(O)C(C)O)cc1 → CC(=O)C(O)c1ccc(C)cc1 + [H][H]	loss of hydrogen from the alcohol	0.637	0.243
Cc1ccc(C(O)C(C)O)cc1 + ClCl → CC(O)C(O)c1ccc(CCl)cc1 + Cl	chlorination of a saturated carbon	-1.173	-1.123
Cc1ccc(C(O)C(O)CCC#N)cc1 → Cc1ccc(C(O)C(=O)CCC#N)cc1 + [H][H]	loss of hydrogen from the alcohol	0.722	0.321
Cc1ccc(C(O)C(O)CCC#N)cc1 + O[N+](=O)[O-] → Cc1ccc(C(O)C(O)CCC#N)cc1[N+](=O)[O-] + O	nitration of the aromatic ring with nitric acid	-1.185	-1.085
Cc1ccc(C(O)C(O)CCC#N)cc1 + O → Cc1ccc(C(O)C(O)CCC(N)=O)cc1	addition of water to the C≡N bond	-0.784	-0.260
Cc1ccc(C(O)C(O)CCC#N)cc1 → Cc1ccc(C(O)C=CCC#N)cc1 + O	loss of water	0.642	0.133
Cc1ccc(C(O)C(O)CCC#N)cc1 + O[N+](=O)[O-] → Cc1ccc(C(O)C(O)CCC#N)c([N+](=O)[O-])c1 + O	nitration of the aromatic ring with nitric acid	-1.163	-1.065
Cc1ccc(C(O)C(O)CCC#N)cc1 + ClCl → Cc1ccc(C(O)C(O)CCC#N)cc1Cl + Cl	chlorination of the aromatic ring	-1.257	-1.190
Cc1ccc(C(O)C(O)CCC#N)cc1 → Cc1ccc(C(=O)C(O)CCC#N)cc1 + [H][H]	loss of hydrogen from the alcohol	0.566	0.200
Cc1ccc(C(O)C(O)CCC#N)cc1 → Cc1ccc(C=C(O)CCC#N)cc1 + O	loss of water	0.245	-0.254